## Tautomeric equilibria, calculated (isolated molecules, 298.15 K, ±0.014 to 0.03 eV)

| tautomer A | tautomer B | ΔH (A to B) (eV) | ΔG (A to B) (eV) | B at equilibrium (%) |
| --- | --- | --- | --- | --- |
| CC(C)c1nc(N)cs1 | CC(C)C1=NC(=N)CS1 | 0.326 | 0.311 | <1 |
| CC(C)c1nc(N)cs1 | CC(C)=C1NC(=N)CS1 | 0.588 | 0.516 | <1 |
| CC(C)c1nc(N)cs1 | CC(C)=C1N=C(N)CS1 | 0.318 | 0.281 | <1 |
| CC(C)c1nc(N)cs1 | CC(C)=C1NC(N)=CS1 | 0.970 | 0.917 | <1 |
| CS(=O)CC(=O)C=C(O)c1ccccc1 | CS(=O)CC(=O)CC(=O)c1ccccc1 | 0.118 | 0.102 | 2 |
| CS(=O)CC(=O)C=C(O)c1ccccc1 | CS(=O)CC(O)=CC(=O)c1ccccc1 | 0.014 | 0.017 | 34 |
| CS(=O)CC(=O)C=C(O)c1ccccc1 | CS(=O)C=C(O)CC(=O)c1ccccc1 | 0.323 | 0.315 | <1 |
| CS(=O)CC(=O)C=C(O)c1ccccc1 | CS(=O)C=C(O)C=C(O)c1ccccc1 | 0.409 | 0.419 | <1 |
| C#Cc1ccncc1C(C)=O | C#Cc1ccncc1C(=C)O | 0.463 | 0.476 | <1 |
| CC(=O)OCNC(=O)c1cccc(N(C)C)c1 | C=C(O)OCNC(=O)c1cccc(N(C)C)c1 | 1.110 | 1.161 | <1 |
| CC(=O)OCNC(=O)c1cccc(N(C)C)c1 | CC(=O)OCN=C(O)c1cccc(N(C)C)c1 | 0.678 | 0.667 | <1 |
| CC(=O)OCNC(=O)c1cccc(N(C)C)c1 | C=C(O)OCN=C(O)c1cccc(N(C)C)c1 | 1.753 | 1.794 | <1 |
| C=CC(N)C(=O)NCCC | C=CC(N)C(O)=NCCC | 0.606 | 0.595 | <1 |
| C=CC(N)C(=O)NCCC | C=CC(=N)C(O)NCCC | 0.856 | 0.846 | <1 |
| C=CC(N)C(=O)NCCC | C=CC(N)=C(O)NCCC | 0.791 | 0.797 | <1 |
| CC(=O)OC1CCCCC1C(C)(C)C | C=C(O)OC1CCCCC1C(C)(C)C | 1.339 | 1.374 | <1 |
| O=CCN=CCCl | OC=CN=CCCl | -0.028 | 0.010 | 40 |
| CCC(N)C(=O)OCC(=O)OC | CCC(=N)C(O)OC=C(O)OC | 1.990 | 2.019 | <1 |
| CCC(N)C(=O)OCC(=O)OC | CCC(=N)C(O)OCC(=O)OC | 0.899 | 0.897 | <1 |
| CCC(N)C(=O)OCC(=O)OC | CCC(N)C(=O)OC=C(O)OC | 1.242 | 1.218 | <1 |
| CCC(N)C(=O)OCC(=O)OC | CCC(N)=C(O)OC=C(O)OC | 2.221 | 2.191 | <1 |
| CC(=O)OC1CCC1=O | C=C(O)OC1CCC1=O | 1.107 | 1.148 | <1 |
| CC(=O)OC1CCC1=O | C=C(O)OC1CC=C1O | 1.697 | 1.713 | <1 |
| CC(=O)OC1CCC1=O | CC(=O)OC1=C(O)CC1 | 0.394 | 0.397 | <1 |
| CC(=O)OC1CCC1=O | C=C(O)OC1=C(O)CC1 | 1.713 | 1.740 | <1 |
| O=C(O)c1ccccc1NCC1CCCSC1 | O=C(O)C1C=CC=CC1=NCC1CCCSC1 | 1.317 | 1.298 | <1 |
| CC(C)C(C=O)CCl | CC(C)C(=CO)CCl | 0.260 | 0.268 | <1 |
| NCOC(=O)NCC(=O)O | NCOC(O)=NC=C(O)O | 1.554 | 1.554 | <1 |
| NCOC(=O)NCC(=O)O | NCOC(O)=NCC(=O)O | 0.672 | 0.702 | <1 |
| NCOC(=O)NCC(=O)O | NCOC(=O)NC=C(O)O | 0.804 | 0.838 | <1 |